Bonds broken and formed, computed (isolated molecules, 298.15 K, bond dissociation enthalpies in kJ/mol, ±2 kJ/mol):

OCCc1csnn1 + O -> Oc1csnn1 + CCO: ΔH 46.4 kJ/mol
  broken: C-C in OCCc1csnn1 462.7, O-H in O 496.4
  formed: C-O in Oc1csnn1 486.4, C-H in CCO 426.3